# Computed geometry (gas phase, Å, at the energy minimum)

14
C4H7NO2
C -1.2590 -1.0738 0.9974
C -0.3064 0.7334 -0.5686
H 1.8343 -0.1502 0.4799
O 0.1402 -0.8877 1.2589
C -0.6326 0.2310 0.7950
H -0.7867 0.9935 1.5497
H -1.0337 1.4371 -0.9552
H 1.4134 1.6066 -1.6823
O 2.1527 0.4896 -0.1660
H -1.4788 -1.6835 0.1306
N 0.2426 -0.1931 -1.5851
H 0.4643 -1.0780 -1.1346
C 1.1054 0.8289 -1.0004
H -1.8555 -1.2540 1.8806

Structure: O[C@H]1N[C@H]1[C@H]1CO1